One bond to hydrogen stretched or pressed: calculated positions (bohr) and forces (hartree/bohr, ±0.00018); atoms in the order of the SMILES, hydrogens last

molecule             bond    relaxed length (bohr)  length (bohr)  force on H, away from its neighbour (hartree/bohr)  energy above the relaxed shape (hartree)
CSCC(=O)C[C@H](O)CN  C1–H13  2.054                  2.672          -0.0862                                             0.0363

## CSCC(=O)C[C@H](O)CN

C1: at (5.401, 0.235, -2.824); force (0.0545, 0.0439, 0.0154)
S2: at (5.132, -1.862, -0.157); force (0.0018, 0.0050, -0.0030)
C3: at (4.235, 0.402, 2.249); force (-0.0004, -0.0006, 0.0001)
C4: at (1.587, 1.296, 1.681); force (-0.0001, -0.0004, 0.0000)
O5: at (1.238, 3.213, 0.470); force (-0.0002, 0.0004, -0.0002)
C6: at (-0.537, -0.352, 2.626); force (-0.0003, 0.0005, 0.0000)
C7: at (-3.049, 0.135, 1.352); force (0.0003, 0.0000, -0.0002)
O8: at (-4.912, -1.188, 2.742); force (-0.0001, 0.0000, -0.0001)
C9: at (-3.078, -0.750, -1.381); force (-0.0002, 0.0007, 0.0000)
N10: at (-5.645, -0.417, -2.361); force (0.0000, -0.0006, -0.0006)
H11: at (5.836, -0.945, -4.448); force (0.0045, 0.0027, 0.0003)
H12: at (3.641, 1.243, -3.157); force (0.0042, 0.0046, 0.0017)
H13: at (7.384, 1.985, -2.445); force (-0.0647, -0.0553, -0.0139)
H14: at (5.544, 1.987, 2.252); force (0.0005, -0.0001, -0.0008)
H15: at (4.330, -0.607, 4.039); force (-0.0002, -0.0003, 0.0003)
H16: at (-0.733, 0.015, 4.652); force (0.0000, -0.0001, 0.0000)
H17: at (-0.010, -2.337, 2.440); force (0.0001, -0.0003, 0.0001)
H18: at (-3.437, 2.169, 1.387); force (0.0000, -0.0002, 0.0001)
H19: at (-6.343, -1.300, 1.615); force (0.0001, 0.0000, 0.0001)
H20: at (-1.634, 0.260, -2.461); force (0.0000, -0.0001, 0.0001)
H21: at (-2.634, -2.762, -1.416); force (0.0000, -0.0002, 0.0001)
H22: at (-5.906, -1.432, -3.956); force (0.0000, 0.0001, 0.0004)
H23: at (-5.951, 1.415, -2.813); force (0.0001, 0.0003, 0.0001)